# Computed isomers (isolated molecules, 298.15 K)

## C10H13NO2 (±1 kJ/mol)

isomer: enthalpy above the lowest of these (kJ/mol)
OCC/C=C\OCc1ccncc1: 4.6
OCC/C=C/OCc1ccncc1: 0.0

## C10H19N3O2SSi (±3 kJ/mol)

C[C@H](C[Si](C)(C)CS(N)(=O)=O)c1ccncn1: 125.2
CC(C)CS(=O)(=O)C[Si](C)(C)c1cncnn1: 272.8
CC(C)COc1nsnc1/C=N/O[Si](C)(C)C: 205.5
Cc1c[nH]nc1C[C@](S)(O[Si](C)(C)C)C(N)=O: 0.0

## C12H11ClF2N4O2 (±1.3 kJ/mol)

CC(C)C(=O)c1cc(C(F)F)oc1/C(Cl)=N\c1ncn[nH]1: 0.7
CC(C)C(=O)c1cc(C(F)F)oc1/C(Cl)=N/c1ncn[nH]1: 0.0

## C12H20O2S (±1 kJ/mol)

C=C[C@H]1CC[C@@]2(S(C)(=O)=O)CCC[C@H]2C1: 0.0
C=C[C@H]1CC[C@@]2(S(C)(=O)=O)CCC[C@@H]2C1: 23.8
C=C[C@H]1CC[C@]2(S(C)(=O)=O)CCC[C@@H]2C1: 0.0
C=C[C@H]1CC[C@]2(S(C)(=O)=O)CCC[C@H]2C1: 17.4

## C16H30N4Si (±1.3 kJ/mol)

C[Si](C)(C)[C@H]1CC[C@H](Cc2nn[nH]n2)C[C@@H]2CCCC[C@@H]21: 9.4
C[Si](C)(C)[C@H]1CC[C@H](Cc2nn[nH]n2)C[C@H]2CCCC[C@H]21: 8.2
C[Si](C)(C)[C@H]1CC[C@H](Cc2nn[nH]n2)C[C@H]2CCCC[C@@H]21: 7.8
C[Si](C)(C)[C@H]1CC[C@H](Cc2nn[nH]n2)C[C@@H]2CCCC[C@H]21: 0.0

## C16H23N3O2 (±1.3 kJ/mol)

C=C(c1cncnc1)[C@H](O)[C@H]1CC[C@@H]([C@@H](C)CC(N)=O)C1: 5.6
C=C(c1cncnc1)[C@H](O)[C@H]1CC[C@H]([C@H](C)CC(N)=O)C1: 3.9
C=C(c1cncnc1)[C@H](O)[C@@H]1CC[C@H]([C@H](C)CC(N)=O)C1: 4.4
C=C(c1cncnc1)[C@H](O)[C@H]1CC[C@@H]([C@H](C)CC(N)=O)C1: 0.0

## C14H25NO3 (±1.2 kJ/mol)

COC(=O)ON[C@H]1CC[C@H]1CCC1CCCCC1: 12.9
COC(=O)ON[C@H]1CC[C@@H]1CCC1CCCCC1: 0.0

## C7H14O2 (±0.8 kJ/mol)

CCO[C@H]1C[C@@H]1OCC: 0.0
CCO[C@@H]1C[C@@H]1OCC: 8.2